Calculated enthalpies of isomers (isolated molecules, 298.15 K)

C10H13N (±0.2 kcal/mol):

isomer: enthalpy above the lowest of these (kcal/mol)
- C/C=C(/C)c1ccc(N)cc1: 0.0
- C/C=C(\C)c1ccc(N)cc1: 0.2

C3H6FNO (±0.16 kcal/mol):

- C/[N+]([O-])=C/CF: 0.0
- C/[N+]([O-])=C\CF: 4.2

C7H12O5 (±0.5 kcal/mol):

- CCCOC(=O)OCCC(=O)O: 0.0
- COC(=O)CC(O)(O)CC(C)=O: 6.9
- CC[C@H](O)C(=O)OCOC(C)=O: 8.6

C7H8ClF3 (±0.2 kcal/mol):

- FC(F)(F)/C(=C/CCl)C1CC1: 0.0
- FC(F)(F)/C(=C\CCl)C1CC1: 1.7